**Effects of one substituent, calculated (gas phase, 298.15 K, machine-learned potential, ±0.02 eV)**

**Bond dissociation enthalpy**

substituent: molecule; product; bond dissociation enthalpy (eV)
- formyl: CC(=O)OCNCC=O; CC(=O)OCN[CH]C=O + [H]; 3.400
- ethynyl: C#CCNCOC(C)=O; C#C[CH]NCOC(C)=O + [H]; 3.529
- carbamoyl: CC(=O)OCNCC(N)=O; CC(=O)OCN[CH]C(N)=O + [H]; 3.699
- bromo: CC(=O)OCNCBr; CC(=O)OCN[CH]Br + [H]; 4.233
- acetoxy: CC(=O)OCNCOC(C)=O; CC(=O)O[CH]NCOC(C)=O + [H]; 4.258

- ethynyl: C#CCC(=O)SCCOC; C#CC[C]=O + COCC[S]; 3.268
- H: COCCSC(C)=O; COCC[S] + C[C]=O; 3.277
- propargyl: C#CCCC(=O)SCCOC; C#CCC[C]=O + COCC[S]; 3.286
- methylthio: COCCSC(=O)CSC; COCC[S] + CSC[C]=O; 3.290
- fluoromethyl: COCCSC(=O)CCF; COCC[S] + O=[C]CCF; 3.314

**Proton affinity**

substituent: molecule; product; proton affinity (eV)
- nitro: O=[N+]([O-])c1ccnc([N+](=O)[O-])c1; O=[N+]([O-])c1cc[nH+]c([N+](=O)[O-])c1; 8.527
- carboxy: O=C(O)c1ccnc([N+](=O)[O-])c1; O=C(O)c1cc[nH+]c([N+](=O)[O-])c1; 8.897
- carbamoyl: NC(=O)c1ccnc([N+](=O)[O-])c1; NC(=O)c1cc[nH+]c([N+](=O)[O-])c1; 8.958
- mercapto: O=[N+]([O-])c1cc(S)ccn1; O=[N+]([O-])c1cc(S)cc[nH+]1; 9.203
- isopropyl: CC(C)c1ccnc([N+](=O)[O-])c1; CC(C)c1cc[nH+]c([N+](=O)[O-])c1; 9.323